Distorted molecules, computed positions (Å), relaxed positions (Å), forces (eV/Å, ±0.009) and work on the way back, half of force times distance (eV). Atoms in the order of the SMILES, hydrogens last

CO[P@](=O)(O)OCS(C)(=O)=O

C1: at (0.910, 3.107, -1.355); relaxed (0.910, 3.107, -1.355); force (0.012, 0.025, -0.024); work (0.000)
O2: at (1.013, 2.412, -0.102); relaxed (1.013, 2.412, -0.102); force (0.001, -0.023, 0.003); work (0.000)
P3: at (-0.157, 1.469, 0.312); relaxed (-0.157, 1.469, 0.312); force (-0.002, 0.079, 0.045); work (0.000)
O4: at (-1.511, 1.877, -0.034); relaxed (-1.511, 1.877, -0.034); force (-0.017, -0.008, -0.008); work (0.000)
O5: at (0.202, 1.240, 1.812); relaxed (0.202, 1.240, 1.812); force (0.009, -0.031, -0.009); work (0.000)
O6: at (0.236, 0.089, -0.438); relaxed (0.236, 0.089, -0.438); force (-0.020, -0.126, 0.040); work (0.000)
C7: at (-0.779, -0.849, -0.686); relaxed (-0.779, -0.849, -0.686); force (-0.084, 0.014, -0.188); work (0.000)
S8: at (-0.881, -2.014, 0.672); relaxed (-0.881, -2.014, 0.672); force (-3.767, -3.697, -1.218); work (0.000)
C9: at (0.704, -2.784, 0.678); relaxed (0.704, -2.784, 0.678); force (-0.057, -0.197, -0.040); work (0.000)
O10: at (-1.984, -3.073, 0.308); relaxed (-1.884, -2.977, 0.341); force (4.127, 3.905, 1.263); work (0.415)
O11: at (-0.995, -1.248, 1.889); relaxed (-0.995, -1.248, 1.889); force (-0.105, -0.006, 0.092); work (0.000)
H12: at (1.000, 2.402, -2.179); relaxed (1.000, 2.402, -2.179); force (0.000, -0.001, 0.002); work (0.000)
H13: at (1.736, 3.808, -1.380); relaxed (1.736, 3.808, -1.380); force (-0.015, -0.007, 0.009); work (0.000)
H14: at (-0.039, 3.632, -1.414); relaxed (-0.039, 3.632, -1.414); force (0.003, -0.002, -0.001); work (0.000)
H15: at (-0.246, 0.445, 2.150); relaxed (-0.246, 0.445, 2.150); force (0.001, 0.041, 0.008); work (0.000)
H16: at (-0.540, -1.408, -1.588); relaxed (-0.540, -1.408, -1.588); force (-0.014, -0.018, 0.017); work (0.000)
H17: at (-1.766, -0.390, -0.758); relaxed (-1.766, -0.390, -0.758); force (-0.011, -0.003, 0.010); work (0.000)
H18: at (0.719, -3.426, 1.555); relaxed (0.719, -3.426, 1.555); force (-0.010, -0.005, -0.005); work (0.000)
H19: at (0.815, -3.372, -0.228); relaxed (0.815, -3.372, -0.228); force (-0.012, -0.001, 0.002); work (0.000)
H20: at (1.465, -2.012, 0.754); relaxed (1.465, -2.012, 0.754); force (-0.037, 0.061, 0.001); work (0.000)

Sum of the work: 0.415 eV. Energy above the relaxed shape: 0.487 eV

COc1ccc(N[C@H](C(=O)O)C2CCC2)cc1

C1: at (3.476, -4.080, 0.806); relaxed (3.453, -4.070, 0.815); force (-1.552, 1.784, -0.004); work (0.027)
O2: at (2.293, -3.828, 1.649); relaxed (2.322, -3.845, 1.629); force (2.050, -0.963, -0.683); work (0.045)
C3: at (1.630, -2.701, 1.376); relaxed (1.596, -2.720, 1.363); force (-2.051, 0.284, 0.457); work (0.029)
C4: at (0.449, -2.506, 2.186); relaxed (0.487, -2.503, 2.186); force (2.005, -1.248, -0.036); work (0.036)
C5: at (-0.328, -1.431, 2.013); relaxed (-0.314, -1.396, 2.000); force (-0.323, 2.120, -1.415); work (0.044)
C6: at (-0.036, -0.463, 0.974); relaxed (-0.041, -0.464, 0.987); force (-0.241, -0.593, 0.453); work (0.004)
N7: at (-0.918, 0.622, 0.795); relaxed (-0.910, 0.619, 0.811); force (0.588, -1.024, -0.054); work (0.003)
C8: at (-0.421, 1.807, 0.159); relaxed (-0.437, 1.825, 0.177); force (-0.482, 0.328, -0.155); work (0.005)
C9: at (-0.918, 2.961, 0.968); relaxed (-0.945, 3.011, 0.968); force (0.239, 2.279, -0.742); work (0.054)
O10: at (-1.665, 2.923, 1.891); relaxed (-1.695, 2.950, 1.908); force (-0.648, -0.501, 0.965); work (0.011)
O11: at (-0.479, 4.184, 0.495); relaxed (-0.476, 4.173, 0.483); force (0.645, -1.744, -0.821); work (0.015)
C12: at (-0.914, 1.975, -1.304); relaxed (-0.914, 1.972, -1.271); force (0.606, -0.383, 1.504); work (0.025)
C13: at (-2.411, 2.056, -1.520); relaxed (-2.434, 2.052, -1.530); force (-1.153, -0.912, 0.190); work (0.014)
C14: at (-2.193, 1.238, -2.796); relaxed (-2.201, 1.242, -2.824); force (-1.182, -1.129, -1.122); work (0.018)
C15: at (-0.881, 0.718, -2.203); relaxed (-0.873, 0.746, -2.212); force (0.180, 1.684, -0.519); work (0.027)
C16: at (1.063, -0.691, 0.160); relaxed (1.061, -0.690, 0.171); force (-0.419, -0.370, 0.603); work (0.004)
C17: at (1.875, -1.827, 0.352); relaxed (1.880, -1.809, 0.357); force (0.810, 0.380, -0.541); work (0.004)
H18: at (3.156, -4.158, -0.247); relaxed (3.172, -4.181, -0.234); force (0.132, -0.265, 0.414); work (0.007)
H19: at (3.905, -4.963, 1.186); relaxed (3.902, -4.992, 1.168); force (0.426, -0.988, 0.273); work (0.011)
H20: at (4.181, -3.234, 0.868); relaxed (4.176, -3.255, 0.909); force (-0.263, -0.353, 0.177); work (0.008)
H21: at (0.270, -3.234, 2.976); relaxed (0.275, -3.215, 2.970); force (-0.041, 0.164, -0.206); work (0.002)
H22: at (-1.177, -1.241, 2.637); relaxed (-1.169, -1.239, 2.646); force (-0.371, -0.048, 0.274); work (0.000)
H23: at (-1.454, 0.810, 1.622); relaxed (-1.460, 0.826, 1.632); force (-0.148, 0.227, 0.138); work (0.003)
H24: at (0.660, 1.875, 0.202); relaxed (0.657, 1.875, 0.203); force (0.389, -0.177, -0.122); work (-0.001)
H25: at (-0.843, 4.872, 1.031); relaxed (-0.863, 4.872, 1.026); force (-0.520, 0.452, 0.706); work (0.003)
H26: at (-0.421, 2.849, -1.703); relaxed (-0.409, 2.822, -1.728); force (0.187, 0.039, -0.421); work (0.006)
H27: at (-3.000, 1.424, -0.822); relaxed (-2.972, 1.457, -0.791); force (0.597, 0.464, -0.077); work (0.015)
H28: at (-2.878, 3.019, -1.594); relaxed (-2.886, 3.039, -1.607); force (-0.156, 0.499, -0.063); work (0.006)
H29: at (-2.947, 0.459, -3.109); relaxed (-2.942, 0.494, -3.093); force (0.609, 0.880, 0.499); work (0.021)
H30: at (-2.031, 1.880, -3.661); relaxed (-2.027, 1.899, -3.674); force (0.172, 0.015, 0.018); work (0.000)
H31: at (-0.051, 0.644, -2.877); relaxed (-0.010, 0.634, -2.865); force (0.489, -0.276, -0.281); work (0.010)
H32: at (-1.004, -0.153, -1.618); relaxed (-1.028, -0.170, -1.646); force (-0.189, -0.947, 0.524); work (0.003)
H33: at (1.302, -0.035, -0.647); relaxed (1.297, -0.011, -0.636); force (0.063, 0.323, -0.338); work (0.002)
H34: at (2.729, -1.953, -0.326); relaxed (2.724, -1.947, -0.299); force (-0.449, -0.002, 0.404); work (0.007)

Sum of the work: 0.469 eV. Energy above the relaxed shape: 0.476 eV

NCC(=O)c1ccc(Cl)cc1

N1: at (-2.770, -0.180, -2.371); relaxed (-2.747, -0.283, -2.374); force (3.987, -8.121, -0.416); work (0.465)
C2: at (-1.897, -0.396, -1.195); relaxed (-1.962, -0.389, -1.165); force (-2.369, 0.655, 3.265); work (0.128)
C3: at (-0.518, 0.221, -1.072); relaxed (-0.566, 0.218, -1.246); force (-2.423, 0.885, -8.510); work (0.797)
O4: at (-0.172, 0.825, -2.148); relaxed (-0.181, 0.741, -2.271); force (-0.311, -0.839, 2.738); work (-0.132)
C5: at (0.338, 0.055, -0.030); relaxed (0.317, 0.150, -0.044); force (1.436, -0.474, 3.369); work (-0.061)
C6: at (1.582, 0.559, -0.150); relaxed (1.606, 0.677, -0.138); force (4.327, 2.800, -1.114); work (0.210)
C7: at (2.490, 0.642, 0.943); relaxed (2.468, 0.637, 0.946); force (0.420, -0.898, -0.369); work (-0.003)
C8: at (2.059, 0.029, 2.188); relaxed (2.029, 0.065, 2.136); force (-0.194, 1.542, -4.024); work (0.135)
Cl9: at (3.116, 0.062, 3.417); relaxed (3.097, 0.012, 3.493); force (1.760, -0.098, 2.617); work (0.085)
C10: at (0.775, -0.481, 2.289); relaxed (0.751, -0.463, 2.255); force (0.472, 0.423, 1.855); work (-0.033)
C11: at (-0.030, -0.445, 1.207); relaxed (-0.102, -0.419, 1.159); force (-1.412, -0.590, -0.875); work (0.064)
H12: at (-2.163, -0.697, -3.195); relaxed (-2.243, -0.715, -3.138); force (-2.252, 1.916, 2.288); work (0.138)
H13: at (-2.878, 0.689, -2.642); relaxed (-2.831, 0.691, -2.634); force (-0.179, 5.510, -1.337); work (-0.004)
H14: at (-2.431, 0.211, -0.280); relaxed (-2.498, 0.089, -0.342); force (0.697, -1.868, -1.714); work (0.144)
H15: at (-1.879, -1.530, -0.955); relaxed (-1.861, -1.440, -0.889); force (-0.102, 1.943, -0.193); work (0.080)
H16: at (1.901, 1.069, -1.154); relaxed (1.916, 1.115, -1.075); force (-0.746, -1.214, 2.019); work (0.046)
H17: at (3.584, 1.070, 0.774); relaxed (3.467, 1.041, 0.880); force (-2.638, -0.990, 0.669); work (0.204)
H18: at (0.367, -0.699, 3.285); relaxed (0.435, -0.900, 3.191); force (0.354, -0.394, -0.590); work (0.079)
H19: at (-1.011, -0.840, 1.280); relaxed (-1.096, -0.831, 1.258); force (-0.829, -0.189, 0.320); work (0.031)

Sum of the work: 2.374 eV. Energy above the relaxed shape: 2.405 eV

COC(CC(=O)O)(OC)C1CCC1

C1: at (2.033, -1.965, 0.369); relaxed (1.927, -1.995, 0.251); force (-7.506, 0.648, -5.729); work (0.726)
O2: at (1.175, -0.728, 0.506); relaxed (1.279, -0.762, 0.521); force (4.486, -1.158, 2.231); work (0.270)
C3: at (0.035, -0.557, -0.185); relaxed (0.108, -0.513, -0.203); force (7.561, 6.237, -5.749); work (0.465)
C4: at (0.427, -0.619, -1.801); relaxed (0.332, -0.635, -1.713); force (-9.532, -7.129, 4.580); work (0.711)
C5: at (-0.748, -0.150, -2.578); relaxed (-0.850, -0.186, -2.553); force (-2.605, -5.102, 3.404); work (0.267)
O6: at (-0.696, 0.577, -3.449); relaxed (-0.751, 0.584, -3.469); force (-0.069, 3.917, -4.223); work (0.058)
O7: at (-2.041, -0.836, -2.229); relaxed (-2.031, -0.738, -2.228); force (3.577, 0.804, 1.416); work (0.058)
O8: at (-0.822, -1.427, 0.029); relaxed (-0.877, -1.505, 0.088); force (-5.775, -4.341, 0.997); work (0.358)
C9: at (-1.302, -1.495, 1.312); relaxed (-1.357, -1.508, 1.428); force (-0.906, -3.055, 5.482); work (0.363)
C10: at (-0.175, 0.918, 0.059); relaxed (-0.342, 0.894, 0.160); force (-12.228, -6.173, 4.577); work (1.326)
C11: at (0.363, 2.057, -0.315); relaxed (0.548, 2.067, -0.313); force (10.838, 4.973, -0.786); work (1.027)
C12: at (0.118, 2.750, 1.041); relaxed (0.180, 2.804, 0.992); force (1.574, -0.372, 0.508); work (0.026)
C13: at (-0.340, 1.290, 1.701); relaxed (-0.206, 1.441, 1.602); force (8.176, 3.025, -6.980); work (1.122)
H14: at (2.412, -1.995, -0.663); relaxed (2.432, -1.979, -0.715); force (0.736, 0.295, 0.719); work (-0.009)
H15: at (1.188, -2.722, 0.296); relaxed (1.223, -2.827, 0.280); force (1.535, -0.034, 0.716); work (0.023)
H16: at (2.639, -2.057, 1.130); relaxed (2.669, -2.124, 1.033); force (3.055, -0.212, 3.745); work (-0.129)
H17: at (0.555, -1.727, -1.916); relaxed (0.531, -1.679, -1.956); force (-0.085, 0.950, -0.452); work (0.033)
H18: at (1.179, -0.156, -2.011); relaxed (1.189, -0.034, -2.002); force (8.525, 5.394, -2.127); work (0.362)
H19: at (-1.758, -1.221, -1.322); relaxed (-1.906, -1.249, -1.411); force (-1.323, 0.472, -2.077); work (0.184)
H20: at (-1.864, -2.545, 1.506); relaxed (-1.901, -2.440, 1.555); force (1.250, 2.477, -0.941); work (0.084)
H21: at (-0.461, -1.504, 2.110); relaxed (-0.527, -1.469, 2.132); force (-0.778, -0.245, -1.632); work (0.003)
H22: at (-1.930, -0.715, 1.800); relaxed (-2.028, -0.670, 1.607); force (-0.057, -0.111, -1.669); work (0.161)
H23: at (-1.352, 1.176, -0.224); relaxed (-1.362, 1.029, -0.205); force (1.783, -1.386, 0.365); work (0.096)
H24: at (1.644, 1.718, -0.244); relaxed (1.596, 1.771, -0.306); force (-2.687, 1.346, -0.487); work (0.115)
H25: at (0.296, 2.574, -1.274); relaxed (0.302, 2.532, -1.264); force (-0.539, -0.337, 0.227); work (0.007)
H26: at (-0.625, 3.427, 0.783); relaxed (-0.694, 3.438, 0.853); force (-1.914, 1.331, 0.554); work (0.093)
H27: at (1.006, 3.338, 1.504); relaxed (0.961, 3.377, 1.486); force (-1.566, -1.194, -0.687); work (0.018)
H28: at (0.623, 1.003, 2.110); relaxed (0.639, 0.979, 2.106); force (-0.303, -0.554, 0.604); work (0.003)
H29: at (-1.091, 1.277, 2.294); relaxed (-1.084, 1.399, 2.243); force (-5.224, -0.465, 3.415); work (-0.134)

Sum of the work: 7.687 eV. Energy above the relaxed shape: 7.521 eV